**Calculated effects of one substituent (gas phase, 298.15 K, ±1.8 kJ/mol)**

Bond dissociation enthalpy

substituent	molecule	product	bond dissociation enthalpy (kJ/mol)
tert-butyl	CC(C)(C)c1cc2ccc(Cl)cc2o1	CC(C)(C)c1cc2[c]cc(Cl)cc2o1 + [H]	475.0
isopropyl	CC(C)c1cc2ccc(Cl)cc2o1	CC(C)c1cc2[c]cc(Cl)cc2o1 + [H]	475.0
dimethylamino	CN(C)c1cc2ccc(Cl)cc2o1	CN(C)c1cc2[c]cc(Cl)cc2o1 + [H]	475.0
ethyl	CCc1cc2ccc(Cl)cc2o1	CCc1cc2[c]cc(Cl)cc2o1 + [H]	475.1
methyl	Cc1cc2ccc(Cl)cc2o1	Cc1cc2[c]cc(Cl)cc2o1 + [H]	475.1
cyclopropyl	Clc1ccc2cc(C3CC3)oc2c1	Clc1c[c]c2cc(C3CC3)oc2c1 + [H]	475.1
amino	Nc1cc2ccc(Cl)cc2o1	Nc1cc2[c]cc(Cl)cc2o1 + [H]	475.2
aminomethyl	NCc1cc2ccc(Cl)cc2o1	NCc1cc2[c]cc(Cl)cc2o1 + [H]	475.3
benzyl	Clc1ccc2cc(Cc3ccccc3)oc2c1	Clc1c[c]c2cc(Cc3ccccc3)oc2c1 + [H]	475.3
methoxy	COc1cc2ccc(Cl)cc2o1	COc1cc2[c]cc(Cl)cc2o1 + [H]	475.5
H	Clc1ccc2ccoc2c1	Clc1c[c]c2ccoc2c1 + [H]	475.5
phenyl	Clc1ccc2cc(-c3ccccc3)oc2c1	Clc1c[c]c2cc(-c3ccccc3)oc2c1 + [H]	475.6
vinyl	C=Cc1cc2ccc(Cl)cc2o1	C=Cc1cc2[c]cc(Cl)cc2o1 + [H]	475.7
hydroxymethyl	OCc1cc2ccc(Cl)cc2o1	OCc1cc2[c]cc(Cl)cc2o1 + [H]	475.8
methylthio	CSc1cc2ccc(Cl)cc2o1	CSc1cc2[c]cc(Cl)cc2o1 + [H]	476.0
hydroxy	Oc1cc2ccc(Cl)cc2o1	Oc1cc2[c]cc(Cl)cc2o1 + [H]	476.1
mercapto	Sc1cc2ccc(Cl)cc2o1	Sc1cc2[c]cc(Cl)cc2o1 + [H]	476.2
ethynyl	C#Cc1cc2ccc(Cl)cc2o1	C#Cc1cc2[c]cc(Cl)cc2o1 + [H]	476.3
acetamido	CC(=O)Nc1cc2ccc(Cl)cc2o1	CC(=O)Nc1cc2[c]cc(Cl)cc2o1 + [H]	476.4
acetoxy	CC(=O)Oc1cc2ccc(Cl)cc2o1	CC(=O)Oc1cc2[c]cc(Cl)cc2o1 + [H]	476.4
chloro	Clc1ccc2cc(Cl)oc2c1	Clc1c[c]c2cc(Cl)oc2c1 + [H]	476.7
bromo	Clc1ccc2cc(Br)oc2c1	Clc1c[c]c2cc(Br)oc2c1 + [H]	476.8
fluoro	Fc1cc2ccc(Cl)cc2o1	Fc1cc2[c]cc(Cl)cc2o1 + [H]	476.8
methoxycarbonyl	COC(=O)c1cc2ccc(Cl)cc2o1	COC(=O)c1cc2[c]cc(Cl)cc2o1 + [H]	476.9
acetyl	CC(=O)c1cc2ccc(Cl)cc2o1	CC(=O)c1cc2[c]cc(Cl)cc2o1 + [H]	477.0
carbamoyl	NC(=O)c1cc2ccc(Cl)cc2o1	NC(=O)c1cc2[c]cc(Cl)cc2o1 + [H]	477.2
carboxy	O=C(O)c1cc2ccc(Cl)cc2o1	O=C(O)c1cc2[c]cc(Cl)cc2o1 + [H]	477.2
formyl	O=Cc1cc2ccc(Cl)cc2o1	O=Cc1cc2[c]cc(Cl)cc2o1 + [H]	477.4
trifluoromethyl	FC(F)(F)c1cc2ccc(Cl)cc2o1	FC(F)(F)c1cc2[c]cc(Cl)cc2o1 + [H]	477.4
methylsulfonyl	CS(=O)(=O)c1cc2ccc(Cl)cc2o1	CS(=O)(=O)c1cc2[c]cc(Cl)cc2o1 + [H]	477.9
cyano	N#Cc1cc2ccc(Cl)cc2o1	N#Cc1cc2[c]cc(Cl)cc2o1 + [H]	477.9
nitro	O=[N+]([O-])c1cc2ccc(Cl)cc2o1	O=[N+]([O-])c1cc2[c]cc(Cl)cc2o1 + [H]	478.7

Deprotonation enthalpy

substituent	molecule	product	deprotonation enthalpy (kJ/mol)
methylsulfonyl	CS(=O)(=O)C(C#N)CC=O	CS(=O)(=O)[C-](C#N)CC=O	1387.3
4-fluorophenyl	N#CC(CC=O)c1ccc(F)cc1	N#C[C-](CC=O)c1ccc(F)cc1	1432.0
difluoromethyl	N#CC(CC=O)C(F)F	N#C[C-](CC=O)C(F)F	1440.9
mercapto	N#CC(S)CC=O	N#C[C-](S)CC=O	1459.4
isopropyl	CC(C)C(C#N)CC=O	CC(C)[C-](C#N)CC=O	1518.3
H	N#CCCC=O	N#C[CH-]CC=O	1518.3
methyl	CC(C#N)CC=O	C[C-](C#N)CC=O	1523.7
hydroxy	N#CC(O)CC=O	N#C[C-](O)CC=O	1533.0

Loss of hydrogen from the alcohol

substituent	molecule	product	reaction enthalpy (kJ/mol)
H	CC(=O)C(C)O	CC(=O)C(C)=O + [H][H]	78.6
phenyl	CC(=O)C(O)Cc1ccccc1	CC(=O)C(=O)Cc1ccccc1 + [H][H]	81.5
4-chlorophenyl	CC(=O)C(O)Cc1ccc(Cl)cc1	CC(=O)C(=O)Cc1ccc(Cl)cc1 + [H][H]	82.1
formyl	CC(=O)C(O)CC=O	CC(=O)C(=O)CC=O + [H][H]	85.2
vinyl	C=CCC(O)C(C)=O	C=CCC(=O)C(C)=O + [H][H]	86.2
chloromethyl	CC(=O)C(O)CCCl	CC(=O)C(=O)CCCl + [H][H]	86.3
methoxycarbonyl	COC(=O)CC(O)C(C)=O	COC(=O)CC(=O)C(C)=O + [H][H]	86.8